**Conformers (computed, isolated molecules, atoms numbered as in the SMILES, hydrogens last, ±0.4 kJ/mol)**

CC[C@@](O)(OC)[S@](C)=O

conformer: shape, relative energy (kJ/mol)
- 1: C1-C2-C3-O4 -174°; C2-C3-O4-H15 -86°; C2-C3-O5-C6 -66°; C2-C3-S7-C8 -168°; hydrogen bond O4-H···O9 1.92 Å, 0.00
- 2: C1-C2-C3-O4 178°; C2-C3-O4-H15 -143°; C2-C3-O5-C6 -157°; C2-C3-S7-C8 -102°; hydrogen bond O4-H···O9 1.85 Å, 1.62
- 3: C1-C2-C3-O4 59°; C2-C3-O4-H15 -100°; C2-C3-O5-C6 -67°; C2-C3-S7-C8 -156°; hydrogen bond O4-H···O9 1.82 Å, 4.23
- 4: C1-C2-C3-O4 49°; C2-C3-O4-H15 -152°; C2-C3-O5-C6 -80°; C2-C3-S7-C8 -98°; hydrogen bond O4-H···O9 1.90 Å, 5.71
- 5: C1-C2-C3-O4 -58°; C2-C3-O4-H15 -91°; C2-C3-O5-C6 -131°; C2-C3-S7-C8 -161°; hydrogen bond O4-H···O9 1.84 Å, 5.87

OB(O)[C@@H]1c2ccsc2[C@@H]2[C@H]1C[C@@H]2/C=N\c1nnn[nH]1

- 1: H21-O1-B2-O3 -178°; O1-B2-O3-H22 0°; O1-B2-C4-C5 -2°; C12-C13-C14-N15 92°; C14-N15-C16-N17 -21°, 0.00
- 2: H21-O1-B2-O3 -180°; O1-B2-O3-H22 0°; O1-B2-C4-C5 8°; C12-C13-C14-N15 93°; C14-N15-C16-N17 -24°, 0.07
- 3: H21-O1-B2-O3 -180°; O1-B2-O3-H22 -179°; O1-B2-C4-C5 10°; C12-C13-C14-N15 -167°; C14-N15-C16-N17 -16°, 7.98
- 4: H21-O1-B2-O3 -2°; O1-B2-O3-H22 2°; O1-B2-C4-C5 -75°; C12-C13-C14-N15 -162°; C14-N15-C16-N17 -25°, 12.28

OB(O)[C@@H]1c2ccsc2[C@@H]2[C@H]1C[C@H]2/C=N\c1nnn[nH]1

- 1: H21-O1-B2-O3 -179°; O1-B2-O3-H22 0°; O1-B2-C4-C5 1°; C12-C13-C14-N15 179°; C14-N15-C16-N17 -13°, 0.00
- 2: H21-O1-B2-O3 2°; O1-B2-O3-H22 -179°; O1-B2-C4-C5 101°; C12-C13-C14-N15 -179°; C14-N15-C16-N17 -18°, 8.16
- 3: H21-O1-B2-O3 179°; O1-B2-O3-H22 -179°; O1-B2-C4-C5 15°; C12-C13-C14-N15 -179°; C14-N15-C16-N17 -17°, 11.11
- 4: H21-O1-B2-O3 179°; O1-B2-O3-H22 -179°; O1-B2-C4-C5 12°; C12-C13-C14-N15 -84°; C14-N15-C16-N17 13°, 18.21

CC[C@@H](Br)C(N)=O

- 1: C1-C2-C3-Br4 -67°; C2-C3-C5-N6 -117°; C3-C5-N6-H14 -5°, 0.00
- 2: C1-C2-C3-Br4 65°; C2-C3-C5-N6 -104°; C3-C5-N6-H14 -179°, 0.82
- 3: C1-C2-C3-Br4 178°; C2-C3-C5-N6 -77°; C3-C5-N6-H14 -176°, 2.51
- 4: C1-C2-C3-Br4 170°; C2-C3-C5-N6 165°; C3-C5-N6-H14 169°, 4.41